Calculated bonds broken and formed (isolated molecules, 298.15 K, bond dissociation enthalpies in kJ/mol, machine-learned potential, ±3 kJ/mol)

CC(=O)C1(C(O)c2nnc(C#N)[nH]2)CCCO1 + ClCl → CC(=O)C1(C(O)c2nnc(C#N)[nH]2)OCCC1Cl + Cl: ΔH -114.7 kJ/mol
  broken: C-H in CC(=O)C1(C(O)c2nnc(C#N)[nH]2)CCCO1 409.9, Cl-Cl in ClCl 242.0
  formed: C-Cl in CC(=O)C1(C(O)c2nnc(C#N)[nH]2)OCCC1Cl 335.5, H-Cl in Cl 431.1

O=C(CO)Nc1cccc(Cl)c1 + O → O=C(O)Nc1cccc(Cl)c1 + CO: ΔH -3.8 kJ/mol
  broken: C-C in O=C(CO)Nc1cccc(Cl)c1 358.9, O-H in O 496.4
  formed: C-O in O=C(O)Nc1cccc(Cl)c1 457.5, C-H in CO 401.6

O=C(C=CCS)CF + F → O=C(C=CCF)CF + S: ΔH 35.2 kJ/mol
  broken: C-S in O=C(C=CCS)CF 235.7, F-H in F 570.3
  formed: C-F in O=C(C=CCF)CF 390.3, S-H in S 380.5

CC(C)(C)c1cc(Cl)nc(S(C)(=O)=O)n1 + N → CN + CC(C)c1cc(Cl)nc(S(C)(=O)=O)n1: ΔH 54.5 kJ/mol
  broken: C-C in CC(C)(C)c1cc(Cl)nc(S(C)(=O)=O)n1 322.9, N-H in N 448.6
  formed: C-N in CN 352.4, C-H in CC(C)c1cc(Cl)nc(S(C)(=O)=O)n1 364.6

O=C(O)c1cccc(C(=O)OCO)c1 + N → NC(=O)c1cccc(C(=O)OCO)c1 + O: ΔH -1.7 kJ/mol
  broken: C-O in O=C(O)c1cccc(C(=O)OCO)c1 459.8, N-H in N 448.6
  formed: C-N in NC(=O)c1cccc(C(=O)OCO)c1 413.7, O-H in O 496.4

CCCNC(=O)c1cccc(OC(C)=O)c1 + ClCl → CCCl + CC(=O)Oc1cccc(C(=O)NCCl)c1: ΔH -91.3 kJ/mol
  broken: C-C in CCCNC(=O)c1cccc(OC(C)=O)c1 345.3, Cl-Cl in ClCl 242.0
  formed: C-Cl in CCCl 354.2, C-Cl in CC(=O)Oc1cccc(C(=O)NCCl)c1 324.4

C=CC1CC(F)OC1=O + Br → C=CBr + O=C1CCC(F)O1: ΔH 29.1 kJ/mol
  broken: C-C in C=CC1CC(F)OC1=O 399.4, Br-H in Br 364.7
  formed: C-Br in C=CBr 333.9, C-H in O=C1CCC(F)O1 401.1